Reaction thermochemistry, computed (isolated molecules, 298.15 K, ±3 kJ/mol):

reaction: type; heat of reaction (kJ/mol)
CC(C)C1CCC(F)(Cl)C(F)C1(N)O -> CC(C)C1CCC(F)(Cl)C(F)=C1N + O (water): loss of water; 44
CC(C)C1CCC(F)(Cl)C(F)C1(N)O + ClCl (chlorine) -> CC(C)C1CC(Cl)C(F)(Cl)C(F)C1(N)O + Cl (hydrogen chloride): chlorination of a saturated carbon; -101
CC(C)C1CCC(F)(Cl)C(F)C1(N)O -> CC(C)C1CC=C(F)C(F)C1(N)O + Cl (hydrogen chloride): loss of hydrogen chloride; 66
CC(C)C1CCC(F)(Cl)C(F)C1(N)O + C (methane) -> CC (ethane) + CCC1CCC(F)(Cl)C(F)C1(N)O: exchange of groups with methane; 15
CC(C)C1CCC(F)(Cl)C(F)C1(N)O + O (water) -> CC(C)C1CCC(O)(F)C(F)C1(N)O + Cl (hydrogen chloride): exchange of chlorine for hydroxyl; -14
CC(C)C1CCC(F)(Cl)C(F)C1(N)O -> CC(C)C1CCC(F)=C(F)C1(N)O + Cl (hydrogen chloride): loss of hydrogen chloride; 80
CC(C)C1CCC(F)(Cl)C(F)C1(N)O -> CC(C)C1=C(N)C(F)C(F)(Cl)CC1 + O (water): loss of water; 40
CC(C)C1CCC(F)(Cl)C(F)C1(N)O + ClCl (chlorine) -> CC(C)C1(Cl)CCC(F)(Cl)C(F)C1(N)O + Cl (hydrogen chloride): chlorination of a saturated carbon; -115
CCCC(OC(C)=O)C(=O)NCC(N)=O + O (water) -> CC(=O)O (acetic acid) + CCCC(O)C(=O)NCC(N)=O: hydrolysis of the C(=O)-O bond; 7
CCCC(OC(C)=O)C(=O)NCC(N)=O + O (water) -> CCCC(OC(C)=O)C(=O)O + NCC(N)=O: hydrolysis of the C(=O)-N bond; 31
CCCC(OC(C)=O)C(=O)NCC(N)=O + C (methane) -> CC(=O)OCC(=O)NCC(N)=O + CCCC (butane): exchange of groups with methane; 27
CCCC(OC(C)=O)C(=O)NCC(N)=O + ClCl (chlorine) -> CCCC(OC(=O)CCl)C(=O)NCC(N)=O + Cl (hydrogen chloride): chlorination of a saturated carbon; -96
CCCC(OC(C)=O)C(=O)NCC(N)=O + O (water) -> CCCC(OC(C)=O)C(=O)NCC(=O)O + N (ammonia): hydrolysis of the C(=O)-N bond; 7
CCCC(OC(C)=O)C(=O)NCC(N)=O + ClCl (chlorine) -> CC(=O)OC(CC(C)Cl)C(=O)NCC(N)=O + Cl (hydrogen chloride): chlorination of a saturated carbon; -129
C=CCC(CC#N)=NO + O (water) -> C=CCC(CC(N)=O)=NO: addition of water to the C≡N bond; -82
C=CCC(CC#N)=NO + C (methane) -> C=CCC=NO + CCC#N: exchange of groups with methane; 24
C=CCC(CC#N)=NO + O (water) -> CC(O)CC(CC#N)=NO: addition of water to the C=C bond; -56
C=CCC(CC#N)=NO + Br (hydrogen bromide) -> CC(Br)CC(CC#N)=NO: addition of hydrogen bromide to the C=C bond; -80
C=CCC(CC#N)=NO + Cl (hydrogen chloride) -> CC(Cl)CC(CC#N)=NO: addition of hydrogen chloride to the C=C bond; -73
C=CCC(CC#N)=NO + Cl (hydrogen chloride) -> N#CCC(CCCCl)=NO: addition of hydrogen chloride to the C=C bond; -62
C=CCC(CC#N)=NO + [H][H] (hydrogen) -> C=CCC(CC#N)NO: hydrogenation of the C=N bond; -63
C=CCC(CC#N)=NO + [H][H] (hydrogen) -> CCCC(CC#N)=NO: hydrogenation of the C=C bond; -127
CC(=O)NCOCOCB(O)O + O (water) -> CC(=O)O (acetic acid) + NCOCOCB(O)O: hydrolysis of the C(=O)-N bond; 16
CC(=O)NCOCOCB(O)O + C (methane) -> CC (ethane) + O=CNCOCOCB(O)O: exchange of groups with methane; 34
CC(=O)NCOCOCB(O)O + ClCl (chlorine) -> CC(=O)NC(Cl)OCOCB(O)O + Cl (hydrogen chloride): chlorination of a saturated carbon; -144
CC(=O)NCOCOCB(O)O + ClCl (chlorine) -> O=C(CCl)NCOCOCB(O)O + Cl (hydrogen chloride): chlorination of a saturated carbon; -113